Computed conformers (isolated molecules, atoms numbered as in the SMILES, hydrogens last, machine-learned potential, ±0.4 kJ/mol):

CC(=O)[C@@H]1[C@H](C(N)=O)CCC[C@@H]1[N+](=O)[O-]:

conformer: shape, ΔE (kJ/mol)
1: C1-C2-C4-C5 -105°; C4-C5-C6-N7 -114°; C5-C6-N7-H21 176°; C11-C12-N13-O14 57°; C2 on C4 axial; C6 on C5 equatorial; N13 on C12 equatorial, 0.00
2: C1-C2-C4-C5 -138°; C4-C5-C6-N7 -163°; C5-C6-N7-H21 18°; C11-C12-N13-O14 154°; C2 on C4 axial; C6 on C5 equatorial; N13 on C12 equatorial, 0.05
3: C1-C2-C4-C5 173°; C4-C5-C6-N7 87°; C5-C6-N7-H21 -21°; C11-C12-N13-O14 26°; C2 on C4 equatorial; C6 on C5 axial; N13 on C12 axial; hydrogen bond N7-H···O3 2.03 Å, 2.78
4: C1-C2-C4-C5 -140°; C4-C5-C6-N7 -95°; C5-C6-N7-H21 172°; C11-C12-N13-O14 156°; C2 on C4 axial; C6 on C5 equatorial; N13 on C12 equatorial, 4.63

CC(=O)[C@H]1[C@@H](C(N)=O)CCC[C@@H]1[N+](=O)[O-]:

1: C1-C2-C4-C5 -144°; C4-C5-C6-N7 -159°; C5-C6-N7-H21 19°; C11-C12-N13-O14 -84°; C2 on C4 equatorial; C6 on C5 axial; N13 on C12 equatorial, 0.00
2: C1-C2-C4-C5 89°; C4-C5-C6-N7 -8°; C5-C6-N7-H21 -174°; C11-C12-N13-O14 -104°; C2 on C4 equatorial; C6 on C5 axial; N13 on C12 equatorial; hydrogen bond N7-H···O3 1.90 Å, 0.24
3: C1-C2-C4-C5 138°; C4-C5-C6-N7 171°; C5-C6-N7-H21 -178°; C11-C12-N13-O14 62°; C2 on C4 axial; C6 on C5 equatorial; N13 on C12 axial, 5.20
4: C1-C2-C4-C5 44°; C4-C5-C6-N7 -160°; C5-C6-N7-H21 -1°; C11-C12-N13-O14 85°; C2 on C4 equatorial; C6 on C5 axial; N13 on C12 equatorial, 7.76

FC(F)(F)O[C@@H]1C=CCC[C@@H]1c1ccccc1:

1: F1-C2-O5-C6 178°; C2-O5-C6-C7 -105°; C10-C11-C12-C13 141°, 0.00
2: F1-C2-O5-C6 63°; C2-O5-C6-C7 -143°; C10-C11-C12-C13 84°, 7.58